Computed dissociation curves of CS/C(C)=N/O and ethanol, CCO, O···H (gas phase, molecules kept rigid in the shapes that they have in contact, zero with the same shapes far apart, machine-learned potential, ±0.004 eV)

distance (Å): energy (eV)
1.61: -0.106
1.81: -0.264
2.01: -0.299
2.21: -0.280
2.41: -0.243
2.71: -0.183
3.01: -0.133
3.51: -0.077
4.01: -0.045
5.01: -0.017
6.01: -0.008
8.01: -0.002